## Bond lengths and angles (computed, isolated molecules, atoms numbered as in the SMILES, hydrogens last)

### c1cc(CCC[C@@H]2c3nn[nH]c3[C@H]3CCCC[C@@H]23)c2n[nH]nc2c1

bond: length (Å)
- C1:C2: 1.427
- C2:C3: 1.374
- C3-C4: 1.503
- C4-C5: 1.539
- C5-C6: 1.528
- C6-C7: 1.531
- C7-C8: 1.496
- C8:N9: 1.361
- N9:N10: 1.309
- N10:N11: 1.354
- N11:C12: 1.347
- C12-C13: 1.487
- C13-C14: 1.528
- C14-C15: 1.530
- C15-C16: 1.542
- C16-C17: 1.525
- C17-C18: 1.527
- C3:C19: 1.416
- C19:N20: 1.348
- N20:N21: 1.315
- N21:N22: 1.319
- N22:C23: 1.352
- C23:C24: 1.412
- C24:C1: 1.371
- C18-C7: 1.568
- C23:C19: 1.412
- C12:C8: 1.360
- C18-C13: 1.581

angle: value (degrees)
- C2-C1-C24: 122.3
- C1-C2-C3: 122.7
- C2-C3-C4: 123.5
- C2-C3-C19: 114.9
- C4-C3-C19: 121.5
- C3-C4-C5: 113.6
- C4-C5-C6: 115.6
- C5-C6-C7: 114.0
- C6-C7-C8: 114.0
- C6-C7-C18: 113.4
- C8-C7-C18: 101.7
- C7-C8-N9: 137.6
- C7-C8-C12: 112.9
- N9-C8-C12: 109.5

### c1cc(CCC[C@@H]2c3nn[nH]c3[C@H]3CCCC[C@H]23)c2n[nH]nc2c1

bond: length (Å)
- C1:C2: 1.427
- C2:C3: 1.374
- C3-C4: 1.501
- C4-C5: 1.539
- C5-C6: 1.531
- C6-C7: 1.538
- C7-C8: 1.509
- C8:N9: 1.361
- N9:N10: 1.310
- N10:N11: 1.354
- N11:C12: 1.344
- C12-C13: 1.491
- C13-C14: 1.518
- C14-C15: 1.531
- C15-C16: 1.530
- C16-C17: 1.533
- C17-C18: 1.518
- C3:C19: 1.414
- C19:N20: 1.347
- N20:N21: 1.314
- N21:N22: 1.320
- N22:C23: 1.353
- C23:C24: 1.412
- C24:C1: 1.372
- C18-C7: 1.561
- C23:C19: 1.411
- C12:C8: 1.366
- C18-C13: 1.553

angle: value (degrees)
- C2-C1-C24: 122.5
- C1-C2-C3: 122.5
- C2-C3-C4: 124.3
- C2-C3-C19: 115.0
- C4-C3-C19: 120.6
- C3-C4-C5: 113.7
- C4-C5-C6: 116.0
- C5-C6-C7: 115.0
- C6-C7-C8: 112.1
- C6-C7-C18: 114.3
- C8-C7-C18: 97.9
- C7-C8-N9: 139.1
- C7-C8-C12: 111.7
- N9-C8-C12: 109.1

### C/C(=C/S)CC(=O)O

bond: length (Å)
- C1-C2: 1.498
- C2=C3: 1.337
- C3-S4: 1.761
- C2-C5: 1.498
- C5-C6: 1.508
- C6=O7: 1.202
- C6-O8: 1.350

angle: value (degrees)
- C1-C2-C3: 121.1
- C1-C2-C5: 116.6
- C3-C2-C5: 122.4
- C2-C3-S4: 123.8
- C2-C5-C6: 113.2
- C5-C6-O7: 126.3
- C5-C6-O8: 111.0
- O7-C6-O8: 122.7

### C=C/C=C(\C(=O)Cc1ccccc1)C1CCC1

bond: length (Å)
- C1=C2: 1.340
- C2-C3: 1.452
- C3=C4: 1.348
- C4-C5: 1.494
- C5=O6: 1.216
- C5-C7: 1.520
- C7-C8: 1.509
- C8:C9: 1.396
- C9:C10: 1.389
- C10:C11: 1.391
- C11:C12: 1.390
- C12:C13: 1.391
- C4-C14: 1.498
- C14-C15: 1.544
- C15-C16: 1.543
- C16-C17: 1.543
- C13:C8: 1.393
- C17-C14: 1.554

angle: value (degrees)
- C1-C2-C3: 121.5
- C2-C3-C4: 127.6
- C3-C4-C5: 121.4
- C3-C4-C14: 121.6
- C5-C4-C14: 117.0
- C4-C5-O6: 122.7
- C4-C5-C7: 116.9
- O6-C5-C7: 120.4
- C5-C7-C8: 111.6
- C7-C8-C9: 120.1
- C7-C8-C13: 121.1
- C9-C8-C13: 118.8
- C8-C9-C10: 120.6
- C9-C10-C11: 120.2

### C[C@@H](CN(C)C)[C@]1(C)CCCC[C@H]1B(O)O

bond: length (Å)
- C1-C2: 1.526
- C2-C3: 1.521
- C3-N4: 1.487
- N4-C5: 1.469
- N4-C6: 1.470
- C2-C7: 1.557
- C7-C8: 1.534
- C7-C9: 1.538
- C9-C10: 1.532
- C10-C11: 1.528
- C11-C12: 1.528
- C12-C13: 1.530
- C13-B14: 1.605
- B14-O15: 1.426
- B14-O16: 1.421
- C13-C7: 1.551

angle: value (degrees)
- C1-C2-C3: 109.1
- C1-C2-C7: 114.3
- C3-C2-C7: 112.2
- C2-C3-N4: 112.8
- C3-N4-C5: 108.7
- C3-N4-C6: 109.8
- C5-N4-C6: 108.3
- C2-C7-C8: 106.5
- C2-C7-C9: 112.6
- C2-C7-C13: 109.0
- C8-C7-C9: 109.3
- C8-C7-C13: 112.5
- C9-C7-C13: 107.1
- C7-C9-C10: 112.3